Calculated bond lengths and angles (gas phase, atoms numbered as in the SMILES, hydrogens last)

CS(=O)(=O)[C@@]12CCSC[C@H]1CCC[C@@H]2C(=O)[C@H]1CC[C@@H](O)C1:

| bond | length (Å) |
| --- | --- |
| C1-S2 | 1.776 |
| S2=O3 | 1.437 |
| S2=O4 | 1.436 |
| S2-C5 | 1.840 |
| C5-C6 | 1.543 |
| C6-C7 | 1.524 |
| C7-S8 | 1.805 |
| S8-C9 | 1.807 |
| C9-C10 | 1.526 |
| C10-C11 | 1.528 |
| C11-C12 | 1.523 |
| C12-C13 | 1.523 |
| C13-C14 | 1.551 |
| C14-C15 | 1.520 |
| C15=O16 | 1.217 |
| C15-C17 | 1.513 |
| C17-C18 | 1.565 |
| C18-C19 | 1.534 |
| C19-C20 | 1.524 |
| C20-O21 | 1.419 |
| C20-C22 | 1.525 |
| C10-C5 | 1.551 |
| C22-C17 | 1.538 |
| C14-C5 | 1.556 |
| C1-H23 | 1.085 |
| C1-H24 | 1.086 |
| C1-H25 | 1.088 |
| C6-H26 | 1.089 |
| C6-H27 | 1.093 |
| C7-H28 | 1.089 |
| C7-H29 | 1.088 |
| C9-H30 | 1.085 |
| C9-H31 | 1.091 |
| C10-H32 | 1.094 |
| C11-H33 | 1.092 |
| C11-H34 | 1.092 |
| C12-H35 | 1.090 |
| C12-H36 | 1.093 |
| C13-H37 | 1.085 |
| C13-H38 | 1.093 |
| C14-H39 | 1.094 |
| C17-H40 | 1.090 |
| C18-H41 | 1.088 |
| C18-H42 | 1.091 |
| C19-H43 | 1.088 |
| C19-H44 | 1.092 |
| C20-H45 | 1.090 |
| O21-H46 | 0.965 |
| C22-H47 | 1.090 |
| C22-H48 | 1.089 |

| angle | value (degrees) |
| --- | --- |
| C1-S2-O3 | 106.2 |
| C1-S2-O4 | 106.5 |
| C1-S2-C5 | 105.6 |
| O3-S2-O4 | 118.5 |
| O3-S2-C5 | 109.7 |
| O4-S2-C5 | 109.5 |
| S2-C5-C6 | 108.3 |
| S2-C5-C10 | 111.4 |
| S2-C5-C14 | 106.4 |
| C6-C5-C10 | 109.7 |
| C6-C5-C14 | 110.3 |
| C10-C5-C14 | 110.6 |
| C5-C6-C7 | 115.8 |
| C6-C7-S8 | 111.8 |

CS(=O)(=O)[C@@]12COCC[C@H]1CCOCS2:

| bond | length (Å) |
| --- | --- |
| C1-S2 | 1.767 |
| S2=O3 | 1.439 |
| S2=O4 | 1.435 |
| S2-C5 | 1.837 |
| C5-C6 | 1.542 |
| C6-O7 | 1.400 |
| O7-C8 | 1.422 |
| C8-C9 | 1.517 |
| C9-C10 | 1.536 |
| C10-C11 | 1.535 |
| C11-C12 | 1.524 |
| C12-O13 | 1.423 |
| O13-C14 | 1.395 |
| C14-S15 | 1.819 |
| C10-C5 | 1.552 |
| S15-C5 | 1.811 |
| C1-H16 | 1.087 |
| C1-H17 | 1.088 |
| C1-H18 | 1.086 |
| C6-H19 | 1.088 |
| C6-H20 | 1.097 |
| C8-H21 | 1.098 |
| C8-H22 | 1.087 |
| C9-H23 | 1.093 |
| C9-H24 | 1.087 |
| C10-H25 | 1.096 |
| C11-H26 | 1.088 |
| C11-H27 | 1.092 |
| C12-H28 | 1.089 |
| C12-H29 | 1.094 |
| C14-H30 | 1.089 |
| C14-H31 | 1.088 |

| angle | value (degrees) |
| --- | --- |
| C1-S2-O3 | 107.4 |
| C1-S2-O4 | 108.0 |
| C1-S2-C5 | 104.5 |
| O3-S2-O4 | 118.2 |
| O3-S2-C5 | 108.4 |
| O4-S2-C5 | 109.6 |
| S2-C5-C6 | 111.0 |
| S2-C5-C10 | 111.6 |
| S2-C5-S15 | 108.7 |
| C6-C5-C10 | 107.5 |
| C6-C5-S15 | 103.7 |
| C10-C5-S15 | 114.1 |
| C5-C6-O7 | 112.9 |
| C6-O7-C8 | 110.1 |